Computed bond dissociation enthalpy by substituent (isolated molecules, 298.15 K, from a machine-learned potential, ±0.6 kcal/mol)

substituent: molecule | product | bond dissociation enthalpy (kcal/mol)
ethyl: CCc1cccnc1C(C)=O | CCc1cc[c]nc1C(C)=O + [H] | 107.5
isopropyl: CC(=O)c1ncccc1C(C)C | CC(=O)c1n[c]ccc1C(C)C + [H] | 107.5
vinyl: C=Cc1cccnc1C(C)=O | C=Cc1cc[c]nc1C(C)=O + [H] | 107.7
cyclopropyl: CC(=O)c1ncccc1C1CC1 | CC(=O)c1n[c]ccc1C1CC1 + [H] | 107.7
H: 2-acetylpyridine, CC(=O)c1ccccn1 | CC(=O)c1ccc[c]n1 + [H] | 107.7
phenyl: CC(=O)c1ncccc1-c1ccccc1 | CC(=O)c1n[c]ccc1-c1ccccc1 + [H] | 107.7
mercapto: CC(=O)c1ncccc1S | CC(=O)c1n[c]ccc1S + [H] | 107.7
hydroxymethyl: CC(=O)c1ncccc1CO | CC(=O)c1n[c]ccc1CO + [H] | 107.8
methylthio: CSc1cccnc1C(C)=O | CSc1cc[c]nc1C(C)=O + [H] | 107.8
formyl: CC(=O)c1ncccc1C=O | CC(=O)c1n[c]ccc1C=O + [H] | 107.9
carboxy: CC(=O)c1ncccc1C(=O)O | CC(=O)c1n[c]ccc1C(=O)O + [H] | 107.9
amino: CC(=O)c1ncccc1N | CC(=O)c1n[c]ccc1N + [H] | 108.1
chloro: CC(=O)c1ncccc1Cl | CC(=O)c1n[c]ccc1Cl + [H] | 108.2
acetamido: CC(=O)Nc1cccnc1C(C)=O | CC(=O)Nc1cc[c]nc1C(C)=O + [H] | 108.2
acetoxy: CC(=O)Oc1cccnc1C(C)=O | CC(=O)Oc1cc[c]nc1C(C)=O + [H] | 108.2
cyano: CC(=O)c1ncccc1C#N | CC(=O)c1n[c]ccc1C#N + [H] | 108.3
hydroxy: CC(=O)c1ncccc1O | CC(=O)c1n[c]ccc1O + [H] | 108.4
fluoro: CC(=O)c1ncccc1F | CC(=O)c1n[c]ccc1F + [H] | 108.4
methoxy: COc1cccnc1C(C)=O | COc1cc[c]nc1C(C)=O + [H] | 108.4
nitro: CC(=O)c1ncccc1[N+](=O)[O-] | CC(=O)c1n[c]ccc1[N+](=O)[O-] + [H] | 108.8